Conformers, calculated (isolated molecules, atoms numbered as in the SMILES, hydrogens last, machine-learned potential, ±0.004 eV)

CC(=O)/N=C\C=C/CC#N

conformer  shape                                                   energy above the lowest (eV)
1          C1-C2-N4-C5 -111°; N4-C5-C6-C7 178°; C6-C7-C8-C9 -125°  0.000
2          C1-C2-N4-C5 113°; N4-C5-C6-C7 -176°; C6-C7-C8-C9 -131°  0.015

CC(=O)/N=C\C=C\CC#N

conformer  shape                                                   energy above the lowest (eV)
1          C1-C2-N4-C5 111°; N4-C5-C6-C7 -179°; C6-C7-C8-C9 -4°    0.000
2          C1-C2-N4-C5 119°; N4-C5-C6-C7 -179°; C6-C7-C8-C9 -124°  0.014
3          C1-C2-N4-C5 -118°; N4-C5-C6-C7 177°; C6-C7-C8-C9 -128°  0.028

CC(=O)/N=C/C=C/N

conformer  shape                                                  energy above the lowest (eV)
1          C1-C2-N4-C5 151°; N4-C5-C6-C7 180°; C6-C7-N8-H15 -14°  0.000
2          C1-C2-N4-C5 -154°; N4-C5-C6-C7 0°; C6-C7-N8-H15 166°   0.083

CC(=O)/N=C\C=C/N

conformer  shape                                                                                 energy above the lowest (eV)
1          C1-C2-N4-C5 88°; N4-C5-C6-C7 40°; C6-C7-N8-H15 -176°; hydrogen bond N8-H···O3 1.89 Å  0.000
2          C1-C2-N4-C5 107°; N4-C5-C6-C7 -175°; C6-C7-N8-H15 -160°                               0.042